Acidities, calculated (gas phase, 298.15 K, ±2 kJ/mol)

**CC(=O)OCNC(=O)CN(C)C**

ion formed: atom, deprotonation enthalpy (kJ/mol)
CC(=O)OC[N-]C(=O)CN(C)C: N, 1485
[CH2-]C(=O)OCNC(=O)CN(C)C: C, 1516
CC(=O)OCNC(=O)[CH-]N(C)C: C, 1543

**CC(S)C[N+](=O)[O-]**

CC([S-])C[N+](=O)[O-]: S, 1416
CC(S)[CH-][N+](=O)[O-]: C, 1455

**CC(=O)Oc1cocc1Br**

[CH2-]C(=O)Oc1cocc1Br: C, 1502